Calculated isomers (isolated molecules, 298.15 K):

C6H13NS2 (±0.008 eV)

isomer,relative enthalpy (eV)
CS/C=C\N(C)CSC,0.160
CS/C=C/N(C)CSC,0.000

C13H26N2O5S3 (±0.014 eV)

isomer,relative enthalpy (eV)
C[C@](CS(N)(=O)=O)(NS(=O)(=O)[C@@H]1CCCCCS1)[C@H]1CCCO1,0.066
C[C@](CS(N)(=O)=O)(NS(=O)(=O)[C@@H]1CCCCCS1)[C@@H]1CCCO1,0.000
C[C@](CS(N)(=O)=O)(NS(=O)(=O)[C@H]1CCCCCS1)[C@H]1CCCO1,0.064
C[C@](CS(N)(=O)=O)(NS(=O)(=O)[C@H]1CCCCCS1)[C@@H]1CCCO1,0.138

C5H8O3 (±0.008 eV)

isomer,relative enthalpy (eV)
COC/C=C/C(=O)O,0.000
COC/C=C\C(=O)O,0.045

C8H11N3O (±0.01 eV)

isomer,relative enthalpy (eV)
CN(/C=N/O)c1ccccc1N,0.000
CN(/C=N\O)c1ccccc1N,0.149

C6H12BrNO (±0.008 eV)

isomer,relative enthalpy (eV)
NC[C@H](Br)CC[C@@H]1CO1,0.000
NC[C@H](Br)CC[C@H]1CO1,0.005

C5H8BClO2 (±0.018 eV)

isomer,relative enthalpy (eV)
OB(O)C1=C[C@H](CCl)C1,1.115
OB(O)[C@H]1C[C@@H]1/C=C\Cl,1.032
OB(O)C1=CCC[C@H]1Cl,0.000
C=C(/C=C/CCl)B(O)O,0.765
OB(O)/C=C(\Cl)C1CC1,0.934

C7H10F2N2 (±0.02 eV)

isomer,relative enthalpy (eV)
CN(C)c1ccc(C(F)F)[nH]1,0.000
C=C(C)C[C@](N)(C#N)C(F)F,0.115

C9H11NO2 (±0.02 eV)

isomer,relative enthalpy (eV)
Cc1cccc(NC(=O)CO)c1,0.429
CCC(=O)Nc1cccc(O)c1,0.272
CC(=O)CNc1cccc(O)c1,0.920
CC(=O)OCNc1ccccc1,0.481
COCC(=O)Nc1ccccc1,0.949
O=C(CCO)Nc1ccccc1,0.470
Nc1cccc(CCC(=O)O)c1,0.000
CC(=O)Oc1cccc(CN)c1,0.687